Reaction enthalpies from bond strengths (calculated, isolated molecules, 298.15 K, bond dissociation enthalpies in kcal/mol, ±0.6 kcal/mol):

O=C(NC(O)Cc1ccccc1)c1ccccc1 + Cl -> Clc1ccccc1 + O=CNC(O)Cc1ccccc1: ΔH 15.1 kcal/mol
  broken: C-C in O=C(NC(O)Cc1ccccc1)c1ccccc1 103.0, Cl-H in Cl 103.0
  formed: C-Cl in Clc1ccccc1 96.9, C-H in O=CNC(O)Cc1ccccc1 94.0

CC(=O)Nc1coc(C=O)n1 + OO -> O=Cc1nc(O)co1 + CC(=O)NO: ΔH -19.0 kcal/mol
  broken: C-N in CC(=O)Nc1coc(C=O)n1 119.3, O-O in OO 50.1
  formed: C-O in O=Cc1nc(O)co1 118.1, N-O in CC(=O)NO 70.3